# Calculated acidities of O=C(CCO)Oc1ccccc1 (gas phase, 298.15 K, ±0.02 eV)

ion formed: atom, deprotonation enthalpy (eV)
O=C([CH-]CO)Oc1ccccc1: C, 15.405
O=C(CC[O-])Oc1ccccc1: O, 15.861